Geometry and vibrations (calculated, isolated molecules, Å, at the energy minimum)

COC(=O)c1cccc(OCC=O)c1, C10H10O4:

24
COC(=O)c1cccc(OCC=O)c1
H -1.930 -1.341 1.667
O -0.077 2.351 0.283
H -1.169 3.989 0.707
H 0.575 4.164 1.056
C 0.046 -0.365 0.151
C 1.113 1.893 -0.135
C 0.133 -1.749 0.063
O 2.037 2.614 -0.421
O -0.885 -2.605 0.376
H 3.170 0.438 -0.907
H -2.514 -1.577 -1.305
O -3.742 -0.552 -0.069
C 2.333 -0.188 -0.639
C -2.837 -1.318 -0.281
C -0.164 3.778 0.360
C 2.404 -1.576 -0.718
C -2.087 -2.024 0.830
C 1.314 -2.355 -0.371
H -0.847 0.137 0.484
H -2.704 -2.854 1.174
H 3.315 -2.052 -1.052
H 0.006 4.218 -0.620
C 1.157 0.407 -0.206
H 1.350 -3.434 -0.426

Harmonic vibrations (cm^-1): 34, 47, 57, 102, 114, 139, 160, 208, 218, 264, 321, 348, 358, 407, 443, 475, 541, 552, 613, 680, 695, 746, 771, 803, 826, 896, 920, 936, 1002, 1012, 1017, 1055, 1093, 1106, 1121, 1145, 1177, 1186, 1224, 1254, 1289, 1306, 1334, 1351, 1371, 1408, 1467, 1479, 1486, 1496, 1508, 1529, 1645, 1648, 1782, 1788, 2943, 3052, 3067, 3112, 3150, 3181, 3194, 3210, 3223, 3231
Zero-point energy: 486 kJ/mol
Entropy at 298.15 K (vibrations below 60 cm^-1 counted as 60): 482.4 J/(mol K)
Rotational constants (GHz): 0.854, 0.520, 0.336

C=CC[C@H](O)/C=C/C(=O)CO, C8H12O3:

23
C=CC[C@H](O)/C=C/C(=O)CO
O 1.210 0.186 -4.944
H 0.532 1.283 4.386
C 0.308 -0.064 2.005
C -0.234 0.575 -0.332
H 0.113 1.602 -0.342
O -1.395 -1.213 0.833
C -0.047 0.370 4.437
H -0.430 -1.181 -1.480
H 0.981 -0.852 1.659
H 0.875 0.867 2.043
H -0.815 -1.302 3.437
C -0.233 -0.392 3.360
H -0.355 -0.869 -4.120
C -0.113 -0.147 -1.449
H 1.247 -1.333 -3.552
O 0.848 1.595 -2.752
C -0.797 0.065 0.957
H -1.532 0.792 1.324
C 0.481 0.438 -2.669
H 1.370 1.088 -4.635
C 0.635 -0.478 -3.860
H -0.461 0.098 5.397
H -2.186 -1.128 0.297

Harmonic vibrations (cm^-1): 30, 57, 77, 84, 104, 128, 175, 229, 253, 289, 299, 355, 390, 431, 457, 482, 552, 617, 660, 761, 835, 868, 936, 940, 942, 979, 1010, 1022, 1025, 1033, 1092, 1100, 1159, 1179, 1228, 1256, 1288, 1291, 1310, 1319, 1323, 1343, 1385, 1411, 1458, 1462, 1478, 1492, 1691, 1694, 1752, 3000, 3003, 3033, 3038, 3093, 3142, 3161, 3174, 3182, 3236, 3715, 3838
Zero-point energy: 499 kJ/mol
Entropy at 298.15 K (vibrations below 60 cm^-1 counted as 60): 467.5 J/(mol K)
Rotational constants (GHz): 3.439, 0.360, 0.340

COC(=O)OB(O)c1ncccc1C(=O)O, C8H8BNO6:

24
COC(=O)OB(O)c1ncccc1C(=O)O
H -3.504 0.375 -2.413
C -1.153 -0.693 -0.217
H 5.325 0.654 0.426
C 4.524 0.650 1.155
C 2.249 0.218 1.149
H -0.905 2.980 0.131
O -2.558 2.464 -1.347
C -2.133 -2.493 -1.259
O -0.885 2.017 0.075
O 2.201 0.409 2.343
H -3.676 -2.123 -2.708
H 0.390 0.020 2.683
C -2.974 -1.683 -2.016
H 4.712 -0.086 1.931
B -0.078 -0.272 0.859
O -0.392 -0.209 2.157
C -1.957 0.190 -0.947
H -2.174 -3.569 -1.361
O 1.225 -0.104 0.362
N -1.245 -2.026 -0.380
C -2.883 -0.312 -1.856
O 3.346 0.301 0.415
H 4.406 1.631 1.606
C -1.862 1.658 -0.786

Harmonic vibrations (cm^-1): 20, 44, 54, 70, 103, 131, 139, 156, 194, 199, 229, 250, 310, 342, 394, 413, 440, 503, 539, 566, 623, 640, 657, 720, 748, 753, 783, 790, 826, 830, 848, 952, 987, 1007, 1014, 1060, 1100, 1133, 1139, 1172, 1191, 1210, 1233, 1257, 1264, 1328, 1376, 1384, 1421, 1482, 1489, 1500, 1502, 1510, 1608, 1638, 1772, 1808, 3072, 3158, 3177, 3190, 3204, 3217, 3686, 3782
Zero-point energy: 451 kJ/mol
Entropy at 298.15 K (vibrations below 60 cm^-1 counted as 60): 514.7 J/(mol K)
Rotational constants (GHz): 0.932, 0.317, 0.274

C[C@H](c1cnnc(Cl)n1)C(F)(F)F, C6H5ClF3N3:

18
C[C@H](c1cnnc(Cl)n1)C(F)(F)F
N -2.940 0.263 0.304
H 1.239 -1.748 -1.205
F 2.520 0.225 1.836
H 0.585 -1.336 1.190
N -0.698 0.317 -1.293
H -1.727 -0.434 1.795
C -1.756 -0.110 0.765
C 0.741 -0.518 0.484
F 1.570 1.697 0.581
H 2.624 -1.308 -0.198
Cl -2.085 1.204 -3.301
F 0.553 0.951 2.328
H 1.896 -0.121 -1.296
N -3.035 0.675 -0.960
C -1.921 0.678 -1.677
C 1.692 -0.949 -0.624
C -0.609 -0.087 -0.037
C 1.352 0.602 1.310

Harmonic vibrations (cm^-1): 25, 54, 88, 158, 160, 211, 221, 249, 298, 322, 379, 436, 454, 476, 530, 563, 610, 640, 704, 740, 807, 827, 921, 932, 1012, 1023, 1064, 1092, 1121, 1161, 1177, 1217, 1264, 1285, 1303, 1374, 1379, 1418, 1429, 1505, 1510, 1557, 1585, 3070, 3072, 3152, 3164, 3208
Zero-point energy: 305 kJ/mol
Entropy at 298.15 K (vibrations below 60 cm^-1 counted as 60): 448.1 J/(mol K)
Rotational constants (GHz): 1.368, 0.414, 0.366